# Computed reaction thermochemistry (gas phase, 298.15 K, ±0.7 kcal/mol)

| reaction | heat of reaction (kcal/mol) |
| --- | --- |
| C=CC(F)NC=COC(F)(F)F + C=CC=C (1,3-butadiene) = FC(NC=COC(F)(F)F)C1CC=CCC1 | -41.3 |
| C=CC(F)NC=COC(F)(F)F + C=CC=C (1,3-butadiene) = C=CC(F)NC1CC=CCC1OC(F)(F)F | -39.9 |
| C=CC(F)NC=COC(F)(F)F + C (methane) = C=CC (propene) + FCNC=COC(F)(F)F | 8.2 |
| C=CC(F)NC=COC(F)(F)F + O (water) = OCCC(F)NC=COC(F)(F)F | -11.1 |
| C=CC(F)NC=COC(F)(F)F + Br (hydrogen bromide) = C=CC(F)NCC(Br)OC(F)(F)F | -12.6 |
| C=CC(F)NC=COC(F)(F)F + BrBr (bromine) = C=CC(F)NC(Br)C(Br)OC(F)(F)F | -21.9 |
| C=CC(F)NC=COC(F)(F)F + C (methane) = C=C (ethylene) + CC(F)NC=COC(F)(F)F | 2.7 |
| C=CC(F)NC=COC(F)(F)F + Cl (hydrogen chloride) = C=CC(F)NC(Cl)COC(F)(F)F | -12.3 |
| C=CC(N)NC=CC(=C)C + Cl (hydrogen chloride) = C=C(C)C=CNC(N)CCCl | -16.2 |
| C=CC(N)NC=CC(=C)C + [H][H] (hydrogen) = C=CC(N)NCCC(=C)C | -20.0 |
| C=CC(N)NC=CC(=C)C + ClCl (chlorine) = C=CC(N)NC=CC(=C)CCl + Cl (hydrogen chloride) | -27.4 |
| C=CC(N)NC=CC(=C)C + ClCl (chlorine) = C=CC(N)(Cl)NC=CC(=C)C + Cl (hydrogen chloride) | -34.2 |
| C=CC(N)NC=CC(=C)C + C=CC=C (1,3-butadiene) = C=CC(N)NC1CC=CCC1C(=C)C | -31.7 |
| C=CC(N)NC=CC(=C)C + C=CC=C (1,3-butadiene) = C=C(C)C=CNC(N)C1CC=CCC1 | -40.7 |
| C=CC(N)NC=CC(=C)C + O (water) = C=CC(N)NC=CC(C)(C)O | -8.6 |
| C=CC(N)NC=CC(=C)C + Br (hydrogen bromide) = C=C(C)C=CNC(N)C(C)Br | -21.7 |
| C=CC(N)NC=CCl + C (methane) = C=C (ethylene) + CC(N)NC=CCl | 4.4 |
| C=CC(N)NC=CCl + Br (hydrogen bromide) = C=CC(N)NC(Br)CCl | -16.9 |
| C=CC(N)NC=CCl + ClCl (chlorine) = C=CC(N)(Cl)NC=CCl + Cl (hydrogen chloride) | -33.4 |
| C=CC(N)NC=CCl + [H][H] (hydrogen) = CCC(N)NC=CCl | -31.2 |
| C=CC(N)NC=CCl + O (water) = C=CC(N)NC(O)CCl | -11.4 |
| C=CC(N)NC=CCl + BrBr (bromine) = C=CC(N)NC(Br)C(Cl)Br | -23.4 |
| C=CC(N)NC=CCl + O (water) = CC(O)C(N)NC=CCl | -14.1 |
| C=CC(N)NC=CCl + Cl (hydrogen chloride) = NC(CCCl)NC=CCl | -14.3 |
| C=CC(NC=CBr)c1ccc(N)cc1 + O[N+](=O)[O-] (nitric acid) = C=CC(NC=CBr)c1ccc(N)c([N+](=O)[O-])c1 + O (water) | -31.8 |
| C=CC(NC=CBr)c1ccc(N)cc1 + O (water) = Nc1ccc(C(CCO)NC=CBr)cc1 | -10.1 |
| C=CC(NC=CBr)c1ccc(N)cc1 + O[N+](=O)[O-] (nitric acid) = C=CC(NC=CBr)c1ccc(N)cc1[N+](=O)[O-] + O (water) | -27.9 |
| C=CC(NC=CBr)c1ccc(N)cc1 + ClCl (chlorine) = C=CC(Cl)(NC=CBr)c1ccc(N)cc1 + Cl (hydrogen chloride) | -32.4 |
| C=CC(NC=CBr)c1ccc(N)cc1 + Br (hydrogen bromide) = C=CC(NC(Br)CBr)c1ccc(N)cc1 | -18.7 |
| C=CC(NC=CBr)c1ccc(N)cc1 + BrBr (bromine) = Nc1ccc(C(NC=CBr)C(Br)CBr)cc1 | -31.1 |
| C=CC(NC=CBr)c1ccc(N)cc1 + Br (hydrogen bromide) = C=CC(NCC(Br)Br)c1ccc(N)cc1 | -9.6 |
| C=CC(NC=CBr)c1ccc(N)cc1 + Cl (hydrogen chloride) = C=CC(NCC(Cl)Br)c1ccc(N)cc1 | -7.0 |
| C=CC(NC=CC#CC)C(F)(F)F + BrBr (bromine) = C=CC(NC(Br)C(Br)C#CC)C(F)(F)F | -21.2 |
| C=CC(NC=CC#CC)C(F)(F)F + ClCl (chlorine) = C=CC(NC=CC#CCCl)C(F)(F)F + Cl (hydrogen chloride) | -23.7 |
| C=CC(NC=CC#CC)C(F)(F)F + C=CC=C (1,3-butadiene) = CC#CC=CNC(C1CC=CCC1)C(F)(F)F | -39.4 |
| C=CC(NC=CC#CC)C(F)(F)F + Cl (hydrogen chloride) = CC#CC=CNC(CCCl)C(F)(F)F | -16.6 |
| C=CC(NC=CC#CC)C(F)(F)F + C=CC=C (1,3-butadiene) = C=CC(NC1CC=CCC1C#CC)C(F)(F)F | -32.1 |
| C=CC(NC=CC#CC)C(F)(F)F + C (methane) = C=C (ethylene) + CC#CC=CNC(C)C(F)(F)F | 6.1 |
| C=CC(NC=CC#CC)C(F)(F)F + [H][H] (hydrogen) = C=CC(NCCC#CC)C(F)(F)F | -19.7 |
| C=CC(NC=CC#CC)C(F)(F)F + Br (hydrogen bromide) = CC#CC=CNC(C(C)Br)C(F)(F)F | -14.9 |
| C=CC(NC=CC#N)C(=C)C + [H][H] (hydrogen) = C=CC(NCCC#N)C(=C)C | -18.2 |
| C=CC(NC=CC#N)C(=C)C + Cl (hydrogen chloride) = C=CC(NC(Cl)CC#N)C(=C)C | -6.9 |
| C=CC(NC=CC#N)C(=C)C + BrBr (bromine) = C=CC(NC(Br)C(Br)C#N)C(=C)C | -18.7 |
| C=CC(NC=CC#N)C(=C)C + O (water) = C=CC(NC=CC(N)=O)C(=C)C | -19.5 |
| C=CC(NC=CC#N)C(=C)C + ClCl (chlorine) = C=CC(Cl)(NC=CC#N)C(=C)C + Cl (hydrogen chloride) | -30.1 |
| C=CC(NC=CC#N)C(=C)C + Br (hydrogen bromide) = C=CC(NC=CC#N)C(C)(C)Br | -19.5 |
| C=CC(NC=CC#N)C(=C)C + Cl (hydrogen chloride) = C=CC(NC=CC#N)C(C)(C)Cl | -17.6 |
| C=CC(NC=CC#N)C(=C)C + [H][H] (hydrogen) = C=CC(NC=CC#N)C(C)C | -29.4 |
| C=CC(NC=CC(=O)OC)OC + [H][H] (hydrogen) = C=CC(NCCC(=O)OC)OC | -14.8 |
| C=CC(NC=CC(=O)OC)OC + BrBr (bromine) = COC(=O)C=CNC(OC)C(Br)CBr | -28.6 |
| C=CC(NC=CC(=O)OC)OC + C=CC=C (1,3-butadiene) = C=CC(NC1CC=CCC1C(=O)OC)OC | -28.0 |
| C=CC(NC=CC(=O)OC)OC + O (water) = COC(=O)C=CNC(CCO)OC | -7.8 |
| C=CC(NC=CC(=O)OC)OC + [H][H] (hydrogen) = CCC(NC=CC(=O)OC)OC | -30.2 |
| C=CC(NC=CC(=O)OC)OC + O (water) = C=CC(NC=CC(=O)O)OC + CO (methanol) | 5.8 |
| C=CC(NC=CC(=O)OC)OC + C (methane) = C=CC(NC=CC)OC + COC=O (methyl formate) | 19.5 |
| C=CC(NC=CC(=O)OC)OC + O (water) = COC(=O)C=CNC(OC)C(C)O | -11.0 |
| C=CC(NC=CC(C)(C)C)S(C)=O + O (water) = CC(O)C(NC=CC(C)(C)C)S(C)=O | -16.0 |
| C=CC(NC=CC(C)(C)C)S(C)=O + ClCl (chlorine) = C=CC(NC=CC(C)(C)C)S(=O)CCl + Cl (hydrogen chloride) | -24.1 |
| C=CC(NC=CC(C)(C)C)S(C)=O + C=CC=C (1,3-butadiene) = C=CC(NC1CC=CCC1C(C)(C)C)S(C)=O | -31.9 |
| C=CC(NC=CC(C)(C)C)S(C)=O + ClCl (chlorine) = C=CC(Cl)(NC=CC(C)(C)C)S(C)=O + Cl (hydrogen chloride) | -30.2 |
| C=CC(NC=CC(C)(C)C)S(C)=O + [H][H] (hydrogen) = C=CC(NCCC(C)(C)C)S(C)=O | -22.7 |
| C=CC(NC=CC(C)(C)C)S(C)=O + Cl (hydrogen chloride) = CS(=O)C(CCCl)NC=CC(C)(C)C | -14.5 |
| C=CC(NC=CC(C)(C)C)S(C)=O + C (methane) = C=CC(NC=CC(C)C)S(C)=O + CC (ethane) | 4.8 |
| C=CC(NC=CC(C)(C)C)S(C)=O + BrBr (bromine) = C=CC(NC(Br)C(Br)C(C)(C)C)S(C)=O | -26.7 |
| C=CC(NC=CC(C)(C)C)[N+](=O)[O-] + C (methane) = C=CNC(C=C)[N+](=O)[O-] + CC(C)(C)C (neopentane) | 3.2 |
| C=CC(NC=CC(C)(C)C)[N+](=O)[O-] + C=CC=C (1,3-butadiene) = C=CC(NC1CC=CCC1C(C)(C)C)[N+](=O)[O-] | -31.6 |
| C=CC(NC=CC(C)(C)C)[N+](=O)[O-] + 3 [H][H] (hydrogen) = C=CC(N)NC=CC(C)(C)C + 2 O (water) | -103.6 |
| C=CC(NC=CC(C)(C)C)[N+](=O)[O-] + ClCl (chlorine) = C=CC(NC=CC(C)(C)CCl)[N+](=O)[O-] + Cl (hydrogen chloride) | -28.7 |
| C=CC(NC=CC(C)(C)C)[N+](=O)[O-] + O (water) = CC(C)(C)C=CNC(CCO)[N+](=O)[O-] | -11.8 |
| C=CC(NC=CC(C)(C)C)[N+](=O)[O-] + O (water) = C=CC(NCC(O)C(C)(C)C)[N+](=O)[O-] | -6.8 |
| C=CC(NC=CC(C)(C)C)[N+](=O)[O-] + Br (hydrogen bromide) = CC(Br)C(NC=CC(C)(C)C)[N+](=O)[O-] | -17.9 |
| C=CC(NC=CC(C)(C)C)[N+](=O)[O-] + [H][H] (hydrogen) = CCC(NC=CC(C)(C)C)[N+](=O)[O-] | -32.9 |
| C=CC(NC=CC(C)=O)C(F)F + C (methane) = C=CC(NC=CC)C(F)F + CC=O (acetaldehyde) | 19.0 |
| C=CC(NC=CC(C)=O)C(F)F + Cl (hydrogen chloride) = CC(=O)C=CNC(CCCl)C(F)F | -14.7 |
| C=CC(NC=CC(C)=O)C(F)F + Br (hydrogen bromide) = C=CC(NC(Br)CC(C)=O)C(F)F | -8.6 |
| C=CC(NC=CC(C)=O)C(F)F + O (water) = CC(=O)C=CNC(CCO)C(F)F | -10.1 |
| C=CC(NC=CC(C)=O)C(F)F + BrBr (bromine) = C=CC(NC(Br)C(Br)C(C)=O)C(F)F | -15.4 |
| C=CC(NC=CC(C)=O)C(F)F + [H][H] (hydrogen) = CCC(NC=CC(C)=O)C(F)F | -31.7 |
| C=CC(NC=CC(C)=O)C(F)F + CO (methanol) = C=CC(NC=CC(C)(O)OC)C(F)F | 0.6 |
| C=CC(NC=CC(C)=O)C(F)F + O (water) = C=CC(NCC(O)C(C)=O)C(F)F | 0.7 |
| C=CC(NC=CC(N)=O)B(O)O + [H][H] (hydrogen) = CCC(NC=CC(N)=O)B(O)O | -30.2 |
| C=CC(NC=CC(N)=O)B(O)O + C=CC=C (1,3-butadiene) = NC(=O)C=CNC(B(O)O)C1CC=CCC1 | -41.7 |
| C=CC(NC=CC(N)=O)B(O)O + Cl (hydrogen chloride) = C=CC(NCC(Cl)C(N)=O)B(O)O | -1.6 |
| C=CC(NC=CC(N)=O)B(O)O + ClCl (chlorine) = C=CC(Cl)(NC=CC(N)=O)B(O)O + Cl (hydrogen chloride) | -28.0 |
| C=CC(NC=CC(N)=O)B(O)O + [H][H] (hydrogen) = C=CC(NCCC(N)=O)B(O)O | -19.3 |
| C=CC(NC=CC(N)=O)B(O)O + O (water) = C=CC(NCC(O)C(N)=O)B(O)O | -1.6 |
| C=CC(NC=CC(N)=O)B(O)O + C (methane) = C=CC (propene) + NC(=O)C=CNCB(O)O | 5.7 |
| C=CC(NC=CC(N)=O)C(C)C + Br (hydrogen bromide) = C=CC(NCC(Br)C(N)=O)C(C)C | -1.4 |
| C=CC(NC=CC(N)=O)C(C)C + C=CC=C (1,3-butadiene) = CC(C)C(NC=CC(N)=O)C1CC=CCC1 | -36.2 |
| C=CC(NC=CC(N)=O)C(C)C + Br (hydrogen bromide) = CC(C)C(CCBr)NC=CC(N)=O | -14.3 |
| C=CC(NC=CC(N)=O)C(C)C + O (water) = CC(C)C(CCO)NC=CC(N)=O | -9.0 |
| C=CC(NC=CC(N)=O)C(C)C + C=CC=C (1,3-butadiene) = C=CC(NC1CC=CCC1C(N)=O)C(C)C | -27.2 |
| C=CC(NC=CC(N)=O)C(C)C + ClCl (chlorine) = C=CC(NC=CC(N)=O)C(C)CCl + Cl (hydrogen chloride) | -28.1 |
| C=CC(NC=CC(N)=O)C(C)C + O (water) = C=CC(NC=CC(=O)O)C(C)C + N (ammonia) | 1.0 |
| C=CC(NC=CC(N)=O)C(C)C + ClCl (chlorine) = C=CC(Cl)(NC=CC(N)=O)C(C)C + Cl (hydrogen chloride) | -27.4 |